Conformers (calculated, gas phase, atoms numbered as in the SMILES, hydrogens last, from a machine-learned potential, ±0.4 kJ/mol)

O=CCOCCc1ccccc1:

| conformer | shape | energy above the lowest (kJ/mol) |
| --- | --- | --- |
| 1 | O1-C2-C3-O4 -177°; C2-C3-O4-C5 -179°; C3-O4-C5-C6 -180°; O4-C5-C6-C7 -180°; C5-C6-C7-C8 94° | 0.0 |
| 2 | O1-C2-C3-O4 176°; C2-C3-O4-C5 -180°; C3-O4-C5-C6 -176°; O4-C5-C6-C7 67°; C5-C6-C7-C8 93° | 0.9 |
| 3 | O1-C2-C3-O4 163°; C2-C3-O4-C5 -74°; C3-O4-C5-C6 168°; O4-C5-C6-C7 -68°; C5-C6-C7-C8 86° | 1.1 |
| 4 | O1-C2-C3-O4 -2°; C2-C3-O4-C5 75°; C3-O4-C5-C6 -177°; O4-C5-C6-C7 -179°; C5-C6-C7-C8 -83° | 1.6 |
| 5 | O1-C2-C3-O4 -5°; C2-C3-O4-C5 73°; C3-O4-C5-C6 106°; O4-C5-C6-C7 -63°; C5-C6-C7-C8 96° | 3.1 |

C=CN(C)CCl:

| conformer | shape | energy above the lowest (kJ/mol) |
| --- | --- | --- |
| 1 | C1-C2-N3-C4 8°; C2-N3-C5-Cl6 -77° | 0.0 |
| 2 | C1-C2-N3-C4 147°; C2-N3-C5-Cl6 75° | 4.1 |

COc1ccc(Cc2cccc(OC)c2)cc1:

| conformer | shape | energy above the lowest (kJ/mol) |
| --- | --- | --- |
| 1 | C1-O2-C3-C4 -179°; C5-C6-C7-C8 -61°; C6-C7-C8-C9 132°; C11-C12-O13-C14 -180° | 0.0 |
| 2 | C1-O2-C3-C4 179°; C5-C6-C7-C8 113°; C6-C7-C8-C9 143°; C11-C12-O13-C14 -179° | 0.5 |
| 3 | C1-O2-C3-C4 -1°; C5-C6-C7-C8 -60°; C6-C7-C8-C9 123°; C11-C12-O13-C14 -179° | 0.7 |
| 4 | C1-O2-C3-C4 1°; C5-C6-C7-C8 99°; C6-C7-C8-C9 171°; C11-C12-O13-C14 -179° | 0.9 |
| 5 | C1-O2-C3-C4 -180°; C5-C6-C7-C8 -63°; C6-C7-C8-C9 -63°; C11-C12-O13-C14 -1° | 1.5 |

C=C[C@@H]1C[C@@H]2SC[C@@]2(NC(=O)c2ccccc2)[C@@H]1C:

| conformer | shape | energy above the lowest (kJ/mol) |
| --- | --- | --- |
| 1 | C1-C2-C3-C4 -119°; C7-C8-N9-C10 62°; C8-N9-C10-O11 9°; N9-C10-C12-C13 162° | 0.0 |
| 2 | C1-C2-C3-C4 -119°; C7-C8-N9-C10 59°; C8-N9-C10-O11 13°; N9-C10-C12-C13 27° | 2.0 |
| 3 | C1-C2-C3-C4 -8°; C7-C8-N9-C10 62°; C8-N9-C10-O11 5°; N9-C10-C12-C13 154° | 5.3 |

C=C[C@@H]1C[C@@H]2SC[C@@]2(NC(=O)c2ccccc2)[C@H]1C:

| conformer | shape | energy above the lowest (kJ/mol) |
| --- | --- | --- |
| 1 | C1-C2-C3-C4 -117°; C7-C8-N9-C10 74°; C8-N9-C10-O11 8°; N9-C10-C12-C13 -20° | 0.0 |
| 2 | C1-C2-C3-C4 -5°; C7-C8-N9-C10 75°; C8-N9-C10-O11 5°; N9-C10-C12-C13 -25° | 4.9 |
| 3 | C1-C2-C3-C4 -8°; C7-C8-N9-C10 76°; C8-N9-C10-O11 10°; N9-C10-C12-C13 28° | 8.4 |

C=C[C@@H]1C[C@@H]2SC[C@]2(NC(=O)c2ccccc2)[C@H]1C:

| conformer | shape | energy above the lowest (kJ/mol) |
| --- | --- | --- |
| 1 | C1-C2-C3-C4 -123°; C7-C8-N9-C10 56°; C8-N9-C10-O11 3°; N9-C10-C12-C13 158° | 0.0 |
| 2 | C1-C2-C3-C4 -123°; C7-C8-N9-C10 59°; C8-N9-C10-O11 -1°; N9-C10-C12-C13 26° | 0.6 |
| 3 | C1-C2-C3-C4 -124°; C7-C8-N9-C10 151°; C8-N9-C10-O11 -1°; N9-C10-C12-C13 -26° | 2.4 |
| 4 | C1-C2-C3-C4 -2°; C7-C8-N9-C10 56°; C8-N9-C10-O11 2°; N9-C10-C12-C13 156° | 6.3 |
| 5 | C1-C2-C3-C4 -3°; C7-C8-N9-C10 59°; C8-N9-C10-O11 -1°; N9-C10-C12-C13 26° | 6.9 |